## Enthalpies of isomers, calculated (isolated molecules, 298.15 K, ±0.3 kcal/mol)

### C11H20O

isomer,relative enthalpy (kcal/mol)
C[C@H]1C[C@@H](C(C)(C)C)CCC1=O,0.0
C[C@H]1C[C@H](C(C)(C)C)CCC1=O,1.9

### C19H37NO2Si

isomer,relative enthalpy (kcal/mol)
C[Si](C)(C)[C@]1(CN2CCCC2)CC[C@]2([C@H](O)CCO)CCC[C@@H]21,0.0
C[Si](C)(C)[C@]1(CN2CCCC2)CC[C@@]2([C@H](O)CCO)CCC[C@H]21,2.0
C[Si](C)(C)[C@]1(CN2CCCC2)CC[C@]2([C@H](O)CCO)CCC[C@H]21,11.0
C[Si](C)(C)[C@]1(CN2CCCC2)CC[C@]2([C@@H](O)CCO)CCC[C@H]21,12.0